Tautomers, calculated (gas phase, 298.15 K, ±0.3 kcal/mol)

tautomer A,tautomer B,ΔH (A to B) (kcal/mol),ΔG (A to B) (kcal/mol)
CCCOC(=O)C(N)Cl,CCCOC(O)C(=N)Cl,20.4,20.6
CCCOC(=O)C(N)Cl,CCCOC(O)=C(N)Cl,25.3,25.7
COC(=O)C(C)N,C=C(N)C(O)OC,22.8,23.4
COC(=O)C(C)N,COC(O)=C(C)N,25.5,25.3
COC(=O)C(C)N,COC(O)C(C)=N,20.6,20.8